Electron affinities of radicals, computed (isolated molecules, 298.15 K, ±0.5 kcal/mol)

| radical | anion | electron affinity (kcal/mol) |
| --- | --- | --- |
| NC(=O)C1CCCC1OS([O])(=O)=O | NC(=O)C1CCCC1OS(=O)(=O)[O-] | 121.9 |
| [NH]C(=O)C1CCCC1O[N+](=O)[O-] | [NH-]C(=O)C1CCCC1O[N+](=O)[O-] | 77.6 |
| [NH]C(=O)C1CCCC1[N+](=O)[O-] | [NH-]C(=O)C1CCCC1[N+](=O)[O-] | 78.5 |
| NC(=O)[C]1CCCC1[N+](=O)[O-] | NC(=O)[C-]1CCCC1[N+](=O)[O-] | 49.3 |